# Proton affinities (computed, isolated molecules, 298.15 K, from a machine-learned potential, ±2 kJ/mol)

## O=C1CC(c2ccccc2)C(=O)O1

ion formed	atom	proton affinity (kJ/mol)
O=C1CC(c2ccccc2)C(=[OH+])O1	O	811.4
O=C1OC(=[OH+])CC1c1ccccc1	O	809.3

## O=C1CC(c2ccco2)C(=O)O1

ion formed	atom	proton affinity (kJ/mol)
O=C1OC(=[OH+])CC1c1ccco1	O	804.5
O=C1CC(c2ccco2)C(=[OH+])O1	O	804.1

## O=C1CC(c2cccs2)C(=O)O1

ion formed	atom	proton affinity (kJ/mol)
O=C1CC(c2cccs2)C(=[OH+])O1	O	805.1
O=C1OC(=[OH+])CC1c1cccs1	O	804.0

## O=C1CC(c2ccncc2)C(=O)O1

ion formed	atom	proton affinity (kJ/mol)
O=C1CC(c2cc[nH+]cc2)C(=O)O1	N	913.9
O=C1CC(c2ccncc2)C(=[OH+])O1	O	791.0
O=C1OC(=[OH+])CC1c1ccncc1	O	789.4

## COC(=O)C1=CC2C=CCC1C2

ion formed	atom	proton affinity (kJ/mol)
COC(=[OH+])C1=CC2C=CCC1C2	O	866.6